## Geometry (calculated, gas phase, Å, at the energy minimum)

### C[C@@H]1CN[C@](O)(N[C@@H](C(=O)O)c2ccnnc2)C1, C11H16N4O3

34
C[C@@H]1CN[C@](O)(N[C@@H](C(=O)O)c2ccnnc2)C1
C -0.861 0.547 -0.942
O -0.170 1.442 2.528
C 1.116 -0.214 1.289
C -0.205 0.539 1.448
H -0.901 -2.282 2.931
C -0.143 1.087 -2.155
H 0.361 2.196 2.256
C -0.291 0.517 -3.405
C -2.382 0.411 -1.174
H 1.810 -3.316 2.756
H -0.565 -2.408 1.206
O -2.931 0.734 -2.192
N -1.191 -0.495 1.828
O -3.041 -0.107 -0.141
H 0.375 0.663 -5.451
N 1.430 2.643 -3.113
C 0.995 -1.370 2.275
H 1.117 -0.975 3.286
N 1.285 2.088 -4.312
H -0.516 -0.481 -0.793
H 3.001 -2.170 2.147
C 0.742 2.161 -2.078
H -0.964 -0.310 -3.581
C -0.469 -1.759 2.080
N -0.566 1.304 0.273
H 0.913 2.663 -1.138
H 1.953 0.455 1.480
H -1.645 -0.172 2.674
C 1.971 -2.508 2.043
H -2.411 -0.338 0.596
H 1.851 -2.916 1.038
C 0.449 1.061 -4.448
H 1.223 -0.602 0.274
H -1.339 1.912 0.517

Rotational constants (GHz): 0.641, 0.274, 0.236

### C[C@@H]1CN[C@](O)(N[C@H](C(=O)O)c2ccnnc2)C1, C11H16N4O3

34
C[C@@H]1CN[C@](O)(N[C@H](C(=O)O)c2ccnnc2)C1
H -0.323 3.968 1.619
O 1.719 0.501 -1.577
C 0.724 -3.024 1.274
H -1.442 3.064 -1.432
C -0.010 -2.761 0.139
C -0.863 2.495 -0.708
C 0.779 0.809 -0.570
C -0.255 -1.362 -0.383
C 0.418 3.191 -0.250
O -2.523 -1.528 -1.096
H -3.429 -1.303 -0.846
C -0.536 -3.876 -0.524
H -1.122 -3.756 -1.426
N -0.429 1.222 -1.289
H 0.887 1.830 1.348
N 0.599 -0.380 0.252
C -1.721 -1.005 -0.158
H -0.070 -1.352 -1.457
C 0.205 4.325 0.733
C 1.195 2.002 0.314
H 1.425 -4.637 2.530
H 0.939 3.561 -1.137
H -0.388 5.125 0.289
H 2.397 -0.037 -1.158
H 2.275 2.131 0.298
H -1.504 2.292 0.155
C 0.862 -4.361 1.649
O -2.121 -0.385 0.792
H 0.165 -0.109 1.127
H 1.192 -2.235 1.842
N -0.367 -5.131 -0.127
H -0.168 1.352 -2.258
H 1.153 4.754 1.058
N 0.338 -5.381 0.978

Rotational constants (GHz): 0.927, 0.232, 0.214